Geometry and vibrations, calculated (isolated molecules, Å, at the energy minimum):

Clc1c[nH]c(Cc2ccccc2)n1, C10H9ClN2

22
Clc1c[nH]c(Cc2ccccc2)n1 C10H9ClN2
Cl 1.050 5.246 0.658
C 0.610 3.600 0.506
C 0.199 2.772 1.510
N -0.024 1.568 0.881
C 0.259 1.730 -0.437
C 0.117 0.634 -1.448
C -0.065 -0.716 -0.807
C 1.041 -1.448 -0.374
C 0.876 -2.674 0.261
C -0.402 -3.181 0.477
C -1.511 -2.457 0.054
C -1.341 -1.232 -0.584
N 0.650 2.960 -0.698
H 0.061 2.925 2.563
H -0.325 0.710 1.308
H 1.006 0.646 -2.077
H -0.732 0.860 -2.094
H 2.036 -1.055 -0.540
H 1.742 -3.234 0.583
H -0.532 -4.136 0.966
H -2.506 -2.847 0.213
H -2.206 -0.673 -0.919

Vibrational wavenumbers, cm⁻¹: 8, 27, 61, 160, 189, 239, 297, 327, 388, 411, 467, 512, 562, 612, 628, 649, 693, 709, 717, 734, 791, 838, 864, 935, 940, 977, 991, 1009, 1009, 1020, 1050, 1100, 1108, 1173, 1194, 1200, 1216, 1232, 1262, 1323, 1334, 1363, 1369, 1471, 1488, 1493, 1533, 1539, 1582, 1632, 1654, 3055, 3103, 3172, 3174, 3189, 3198, 3210, 3298, 3648
Zero-point energy: 107.4 kcal/mol
Entropy at 298.15 K (vibrations below 60 cm^-1 counted as 60): 435.5 J/(mol K)
Rotational constants (GHz): 2.466, 0.295, 0.291

C[Si](C)(COCC(N)=O)n1cc([C@@H](O)[C@@H]2CCO2)nn1, C11H20N4O4Si

40
C[Si](C)(COCC(N)=O)n1cc([C@@H](O)[C@@H]2CCO2)nn1 C11H20N4O4Si
C 3.042 -0.721 1.144
Si 1.775 0.462 1.795
C 1.658 0.536 3.636
C 1.987 2.156 1.009
O 1.708 1.968 -0.373
C 1.774 3.160 -1.127
C 1.134 2.978 -2.493
N 0.350 1.892 -2.623
O 1.325 3.806 -3.365
N 0.202 -0.087 1.160
C -0.087 -0.607 -0.060
C -1.433 -0.419 -0.229
C -2.303 -0.755 -1.398
O -1.543 -0.753 -2.598
C -2.988 -2.107 -1.278
C -3.498 -2.546 0.098
C -2.319 -3.525 0.072
O -1.983 -3.151 -1.290
N -1.914 0.206 0.885
N -0.934 0.413 1.713
H 4.028 -0.460 1.531
H 2.825 -1.746 1.445
H 3.093 -0.679 0.057
H 0.782 1.108 3.936
H 2.545 1.008 4.061
H 1.572 -0.464 4.060
H 2.999 2.554 1.152
H 1.284 2.878 1.445
H 1.234 3.965 -0.617
H 2.807 3.481 -1.277
H 0.217 1.253 -1.861
H -0.129 1.730 -3.490
H 0.663 -1.036 -0.699
H -3.063 0.021 -1.493
H -1.122 -1.619 -2.648
H -3.677 -2.227 -2.115
H -3.475 -1.785 0.872
H -4.472 -3.023 0.067
H -2.562 -4.583 0.140
H -1.505 -3.283 0.756

Vibrational wavenumbers, cm⁻¹: 16, 31, 37, 50, 55, 66, 73, 84, 102, 108, 120, 131, 143, 155, 160, 180, 191, 203, 220, 250, 290, 316, 337, 341, 374, 405, 447, 477, 495, 509, 534, 561, 593, 662, 688, 693, 706, 714, 724, 735, 761, 787, 790, 823, 838, 846, 868, 875, 896, 899, 958, 988, 1014, 1017, 1027, 1042, 1052, 1068, 1077, 1084, 1116, 1128, 1160, 1171, 1210, 1229, 1234, 1237, 1256, 1261, 1274, 1285, 1296, 1300, 1304, 1307, 1352, 1361, 1372, 1400, 1419, 1422, 1430, 1456, 1459, 1465, 1473, 1477, 1501, 1502, 1533, 1597, 1604, 1768, 2976, 3016, 3022, 3035, 3038, 3054, 3068, 3074, 3081, 3102, 3112, 3117, 3121, 3127, 3136, 3165, 3278, 3602, 3738, 3770
Zero-point energy: 202.5 kcal/mol
Entropy at 298.15 K (vibrations below 60 cm^-1 counted as 60): 669.7 J/(mol K)
Rotational constants (GHz): 0.379, 0.232, 0.165

C[Si](C)(COCC(N)=O)n1cc([C@@H](O)[C@H]2CCO2)nn1, C11H20N4O4Si

40
C[Si](C)(COCC(N)=O)n1cc([C@@H](O)[C@H]2CCO2)nn1 C11H20N4O4Si
C 1.728 -3.486 1.254
Si 0.202 -2.455 1.059
C -1.148 -3.319 0.134
C -0.366 -1.787 2.711
O -1.423 -0.870 2.463
C -1.907 -0.250 3.635
C -1.042 0.880 4.180
N -0.054 1.312 3.375
O -1.293 1.347 5.277
N 0.609 -1.005 0.096
C 0.606 -0.793 -1.244
C 1.051 0.491 -1.411
C 1.239 1.279 -2.671
O 0.825 0.529 -3.793
C 0.477 2.592 -2.607
C 0.551 3.515 -3.828
C -0.974 3.383 -3.847
O -0.937 2.350 -2.831
N 1.310 1.013 -0.182
N 1.046 0.114 0.720
H 2.087 -3.840 0.287
H 2.526 -2.910 1.721
H 1.529 -4.359 1.877
H -1.453 -4.220 0.669
H -0.825 -3.622 -0.862
H -2.019 -2.671 0.036
H 0.468 -1.303 3.232
H -0.713 -2.608 3.354
H -2.044 -0.975 4.441
H -2.878 0.178 3.391
H 0.143 0.898 2.476
H 0.516 2.069 3.705
H 0.300 -1.537 -1.956
H 2.299 1.504 -2.806
H -0.135 0.637 -3.820
H 0.647 3.079 -1.647
H 1.038 3.049 -4.680
H 0.953 4.508 -3.657
H -1.511 4.259 -3.485
H -1.432 3.023 -4.767

Vibrational wavenumbers, cm⁻¹: 10, 24, 39, 51, 62, 71, 78, 84, 94, 105, 128, 136, 148, 161, 186, 192, 209, 223, 269, 275, 279, 289, 309, 343, 354, 458, 466, 473, 522, 526, 539, 577, 646, 668, 682, 700, 709, 720, 730, 734, 740, 782, 803, 828, 836, 840, 862, 875, 880, 889, 971, 976, 980, 1018, 1033, 1049, 1053, 1060, 1087, 1098, 1128, 1140, 1158, 1180, 1208, 1229, 1241, 1251, 1263, 1270, 1280, 1283, 1297, 1300, 1316, 1344, 1345, 1361, 1369, 1406, 1410, 1411, 1436, 1457, 1458, 1466, 1471, 1475, 1485, 1495, 1537, 1597, 1634, 1759, 2973, 3026, 3033, 3035, 3043, 3054, 3058, 3079, 3096, 3108, 3115, 3115, 3117, 3124, 3130, 3162, 3287, 3520, 3696, 3738
Zero-point energy: 202.9 kcal/mol
Entropy at 298.15 K (vibrations below 60 cm^-1 counted as 60): 663.8 J/(mol K)
Rotational constants (GHz): 0.419, 0.173, 0.138

CC(=O)N[C@@H](O[C@H]1CCNC1)C1CCCCC1, C13H24N2O2

41
CC(=O)N[C@@H](O[C@H]1CCNC1)C1CCCCC1 C13H24N2O2
C 0.125 2.170 -3.296
C 0.721 1.625 -2.021
O 1.783 2.026 -1.579
N -0.026 0.668 -1.399
C 0.305 0.133 -0.099
O -0.545 0.651 0.902
C -0.354 2.039 1.159
C -1.371 2.480 2.222
C -0.516 2.820 3.439
N 0.697 3.334 2.808
C 1.018 2.344 1.784
C 0.186 -1.385 -0.050
C -1.223 -1.884 -0.367
C -1.299 -3.404 -0.253
C -0.273 -4.074 -1.160
C 1.135 -3.573 -0.854
C 1.214 -2.053 -0.958
H -0.566 1.474 -3.768
H -0.412 3.089 -3.062
H 0.930 2.414 -3.982
H -0.929 0.446 -1.781
H 1.340 0.431 0.080
H -0.487 2.596 0.230
H -1.905 3.367 1.886
H -2.090 1.685 2.407
H -0.329 1.913 4.030
H -0.967 3.569 4.086
H 1.455 3.455 3.465
H 1.739 2.728 1.067
H 1.401 1.404 2.210
H 0.411 -1.660 0.986
H -1.943 -1.408 0.298
H -1.487 -1.606 -1.394
H -1.108 -3.695 0.784
H -2.306 -3.748 -0.498
H -0.321 -5.158 -1.053
H -0.514 -3.847 -2.203
H 1.858 -4.033 -1.529
H 1.409 -3.878 0.160
H 2.217 -1.705 -0.704
H 1.028 -1.750 -1.993

Vibrational wavenumbers, cm⁻¹: 29, 38, 47, 55, 59, 61, 75, 88, 138, 196, 220, 230, 250, 276, 305, 338, 361, 417, 438, 460, 469, 489, 506, 571, 599, 610, 639, 650, 704, 792, 801, 814, 862, 885, 891, 900, 913, 936, 952, 962, 986, 994, 1010, 1016, 1039, 1043, 1054, 1059, 1078, 1086, 1100, 1120, 1125, 1136, 1141, 1175, 1180, 1215, 1222, 1233, 1260, 1267, 1271, 1294, 1295, 1303, 1326, 1334, 1341, 1344, 1361, 1370, 1375, 1386, 1387, 1391, 1403, 1407, 1416, 1425, 1444, 1476, 1486, 1488, 1491, 1494, 1497, 1498, 1511, 1514, 1529, 1539, 1751, 2952, 2963, 2997, 3015, 3018, 3021, 3023, 3028, 3052, 3053, 3068, 3073, 3074, 3076, 3078, 3081, 3091, 3101, 3118, 3129, 3134, 3163, 3543, 3642
Zero-point energy: 231.9 kcal/mol
Entropy at 298.15 K (vibrations below 60 cm^-1 counted as 60): 571.4 J/(mol K)
Rotational constants (GHz): 0.621, 0.285, 0.228

CC(=O)NS(=O)(=O)c1ccc(NN)cc1C, C9H13N3O3S

29
CC(=O)NS(=O)(=O)c1ccc(NN)cc1C C9H13N3O3S
C 2.823 0.342 -1.693
C 1.986 -0.366 -2.715
O 2.394 -1.257 -3.423
N 0.651 0.026 -2.842
S -0.211 1.187 -2.038
O 0.589 2.363 -1.945
O -1.460 1.200 -2.726
C -0.427 0.565 -0.414
C 0.101 1.319 0.628
C -0.056 0.923 1.947
C -0.755 -0.250 2.231
N -0.910 -0.721 3.520
N -0.757 0.122 4.631
C -1.283 -1.003 1.170
C -1.138 -0.624 -0.152
C -1.726 -1.487 -1.232
H 3.809 -0.107 -1.701
H 2.376 0.243 -0.704
H 2.880 1.403 -1.923
H 0.122 -0.468 -3.545
H 0.637 2.227 0.393
H 0.366 1.521 2.740
H -1.664 -1.373 3.652
H -1.139 1.042 4.434
H 0.229 0.225 4.830
H -1.824 -1.915 1.395
H -2.367 -0.909 -1.892
H -2.305 -2.293 -0.789
H -0.939 -1.935 -1.839

Vibrational wavenumbers, cm⁻¹: 30, 35, 49, 88, 114, 143, 156, 167, 198, 218, 233, 240, 287, 307, 322, 338, 376, 390, 414, 453, 511, 522, 527, 541, 561, 582, 598, 612, 638, 695, 729, 772, 812, 835, 870, 910, 956, 976, 983, 1030, 1032, 1067, 1068, 1075, 1163, 1185, 1202, 1222, 1289, 1306, 1329, 1331, 1358, 1365, 1413, 1417, 1425, 1430, 1479, 1487, 1492, 1503, 1523, 1534, 1625, 1654, 1696, 1780, 3048, 3059, 3120, 3137, 3147, 3166, 3181, 3206, 3220, 3458, 3565, 3592, 3618
Zero-point energy: 143.2 kcal/mol
Entropy at 298.15 K (vibrations below 60 cm^-1 counted as 60): 533.9 J/(mol K)
Rotational constants (GHz): 0.844, 0.283, 0.276

CN(C)C[C@@H](C#N)[S@](C)=O, C6H12N2OS

22
CN(C)C[C@@H](C#N)[S@](C)=O C6H12N2OS
C 1.662 0.816 1.567
N 1.276 -0.096 0.502
C 2.319 -1.081 0.263
C -0.003 -0.730 0.756
C -1.157 0.024 0.090
C -1.393 1.370 0.589
N -1.597 2.455 0.937
S -0.754 0.119 -1.713
C -2.424 0.528 -2.237
O -0.519 -1.288 -2.107
H 1.839 0.287 2.515
H 0.892 1.565 1.727
H 2.579 1.330 1.284
H 3.247 -0.564 0.024
H 2.042 -1.705 -0.583
H 2.501 -1.722 1.139
H -0.006 -1.721 0.304
H -0.216 -0.847 1.827
H -2.078 -0.557 0.176
H -2.392 0.633 -3.318
H -3.090 -0.287 -1.960
H -2.729 1.469 -1.781

Vibrational wavenumbers, cm⁻¹: 40, 55, 80, 124, 140, 204, 224, 241, 250, 255, 317, 353, 368, 405, 419, 435, 460, 636, 701, 732, 820, 892, 950, 975, 1006, 1047, 1074, 1100, 1115, 1126, 1164, 1199, 1221, 1309, 1320, 1333, 1340, 1413, 1448, 1457, 1469, 1475, 1496, 1499, 1507, 1513, 1520, 2283, 2951, 2955, 2983, 3042, 3063, 3085, 3093, 3105, 3134, 3144, 3149, 3158
Zero-point energy: 113.5 kcal/mol
Entropy at 298.15 K (vibrations below 60 cm^-1 counted as 60): 454.1 J/(mol K)
Rotational constants (GHz): 1.494, 0.974, 0.660